## Conformers of C=CCC(=O)C(=O)C(F)(F)F (computed, gas phase, atoms numbered as in the SMILES, hydrogens last, from a machine-learned potential, ±0.004 eV)

{"conformer": "1", "shape": "C1-C2-C3-C4 105°; C2-C3-C4-O5 100°; C3-C4-C6-O7 -20°; C4-C6-C8-F9 68°", "delta_e_ev": 0.000}
{"conformer": "2", "shape": "C1-C2-C3-C4 127°; C2-C3-C4-O5 7°; C3-C4-C6-O7 0°; C4-C6-C8-F9 61°", "delta_e_ev": 0.006}
{"conformer": "3", "shape": "C1-C2-C3-C4 -105°; C2-C3-C4-O5 112°; C3-C4-C6-O7 -7°; C4-C6-C8-F9 63°", "delta_e_ev": 0.011}

16
C=CCC(=O)C(=O)C(F)(F)F conformer 1, 0.000 eV
C 1.463 1.179 1.660
C 1.432 -0.081 1.233
C 0.190 -0.933 1.240
C -0.310 -1.048 -0.176
O -0.136 -1.994 -0.903
C -1.085 0.170 -0.704
O -1.590 0.979 0.024
C -1.234 0.286 -2.238
F -2.018 -0.679 -2.708
F -0.041 0.194 -2.822
F -1.768 1.453 -2.561
H 0.579 1.657 2.061
H 2.372 1.761 1.620
H 2.323 -0.538 0.819
H -0.576 -0.467 1.858
H 0.400 -1.939 1.595

16
C=CCC(=O)C(=O)C(F)(F)F conformer 2, 0.006 eV
C -3.170 0.104 0.414
C -2.126 -0.323 -0.291
C -0.866 0.464 -0.450
C 0.361 -0.327 -0.081
O 0.379 -1.500 0.196
C 1.678 0.463 -0.096
O 1.725 1.630 -0.375
C 2.964 -0.316 0.267
F 3.158 -1.314 -0.591
F 2.872 -0.814 1.496
F 4.014 0.487 0.219
H -3.154 1.058 0.923
H -4.067 -0.491 0.500
H -2.161 -1.288 -0.781
H -0.882 1.382 0.139
H -0.724 0.787 -1.488

16
C=CCC(=O)C(=O)C(F)(F)F conformer 3, 0.011 eV
C -2.572 0.264 1.229
C -1.247 0.161 1.313
C -0.308 1.176 0.720
C 0.337 0.640 -0.534
O 0.133 1.058 -1.646
C 1.319 -0.523 -0.336
O 1.652 -0.904 0.753
C 1.896 -1.179 -1.612
F 2.617 -0.297 -2.299
F 0.913 -1.631 -2.386
F 2.677 -2.197 -1.290
H -3.041 1.102 0.730
H -3.218 -0.483 1.665
H -0.797 -0.685 1.815
H -0.840 2.082 0.441
H 0.479 1.417 1.437